# Calculated bond strengths (gas phase, 298.15 K, from a machine-learned potential, ±0.4 kcal/mol)

## CC=Cc1ccco1

bond: radicals formed | bond dissociation enthalpy (kcal/mol)
C-C: [CH]=CC + [c]1ccco1 | 126.9
C-H: CC=Cc1[c]cco1 + [H] | 120.0
C-H: CC=Cc1c[c]co1 + [H] | 119.8
C-H: CC=Cc1cc[c]o1 + [H] | 119.7
C-H: C[C]=Cc1ccco1 + [H] | 109.6
C-H: CC=[C]c1ccco1 + [H] | 105.1
C-C: [CH3] + [CH]=Cc1ccco1 | 103.5
C-H: [CH2]C=Cc1ccco1 + [H] | 81.4

## CC=Cc1cccs1

C-C: [CH]=CC + [c]1cccs1 | 122.7
C-H: CC=Cc1cc[c]s1 + [H] | 117.5
C-H: CC=Cc1[c]ccs1 + [H] | 115.6
C-H: CC=Cc1c[c]cs1 + [H] | 115.4
C-H: C[C]=Cc1cccs1 + [H] | 108.5
C-H: CC=[C]c1cccs1 + [H] | 102.6
C-C: [CH3] + [CH]=Cc1cccs1 | 102.4
C-H: [CH2]C=Cc1cccs1 + [H] | 81.4

## CCC=CB(O)O

B-O: CCC=C[B]O + [OH] | 149.1
C-B: [CH]=CCC + O[B]O | 116.5
O-H: CCC=CB([O])O + [H] | 114.8
C-H: CC[C]=CB(O)O + [H] | 106.5
C-H: CCC=[C]B(O)O + [H] | 104.4
C-H: [CH2]CC=CB(O)O + [H] | 101.8
C-C: [CH2]C + [CH]=CB(O)O | 98.2
C-H: C[CH]C=CB(O)O + [H] | 82.5
C-C: [CH3] + [CH2]C=CB(O)O | 73.6

## CCC=CC#N

C-C: [CH]=CCC + [C]#N | 133.9
C-H: CC[C]=CC#N + [H] | 109.8
C-H: CCC=[C]C#N + [H] | 106.7
C-C: [CH2]C + [CH]=CC#N | 104.4
C-H: [CH2]CC=CC#N + [H] | 102.0
C-H: C[CH]C=CC#N + [H] | 81.7
C-C: [CH3] + [CH2]C=CC#N | 73.3

## CCC=CC=O

C-H: CCC=[C]C=O + [H] | 112.7
C-H: CC[C]=CC=O + [H] | 108.5
C-C: [CH2]C + [CH]=CC=O | 102.6
C-H: [CH2]CC=CC=O + [H] | 102.2
C-C: [CH]=CCC + [CH]=O | 98.8
C-H: CCC=C[C]=O + [H] | 90.3
C-H: C[CH]C=CC=O + [H] | 81.7
C-C: [CH3] + [CH2]C=CC=O | 73.2

## CCC=CCC(=O)O

C-H: CCC=[C]CC(=O)O + [H] | 110.2
O-H: CCC=CCC([O])=O + [H] | 109.5
C-O: CCC=CC[C]=O + [OH] | 109.0
C-H: CC[C]=CCC(=O)O + [H] | 108.3
C-H: [CH2]CC=CCC(=O)O + [H] | 101.7
C-C: [CH2]C + [CH]=CCC(=O)O | 100.7
C-C: [CH]=CCC + [CH2]C(=O)O | 97.3
C-H: C[CH]C=CCC(=O)O + [H] | 85.0
C-H: CCC=C[CH]C(=O)O + [H] | 81.6
C-C: [CH2]C=CCC + O=[C]O | 77.8
C-C: [CH3] + [CH2]C=CCC(=O)O | 75.3

## CCC=CCC(C)=O

C-H: CCC=[C]CC(C)=O + [H] | 108.8
C-H: CC[C]=CCC(C)=O + [H] | 108.3
C-H: [CH2]CC=CCC(C)=O + [H] | 101.7
C-C: [CH2]C + [CH]=CCC(C)=O | 100.3
C-H: [CH2]C(=O)CC=CCC + [H] | 96.3
C-C: [CH]=CCC + [CH2]C(C)=O | 95.3
C-H: C[CH]C=CCC(C)=O + [H] | 84.7
C-C: CCC=CC[C]=O + [CH3] | 84.1
C-H: CCC=C[CH]C(C)=O + [H] | 79.7
C-C: [CH3] + [CH2]C=CCC(C)=O | 75.1
C-C: [CH2]C=CCC + C[C]=O | 68.5

## CCC=CCF

C-H: CCC=[C]CF + [H] | 110.1
C-H: CC[C]=CCF + [H] | 108.2
C-C: [CH]=CCC + [CH2]F | 102.8
C-H: [CH2]CC=CCF + [H] | 101.7
C-C: [CH2]C + [CH]=CCF | 101.1
C-F: [CH2]C=CCC + [F] | 97.5
C-H: CCC=C[CH]F + [H] | 84.6
C-H: C[CH]C=CCF + [H] | 84.4
C-C: [CH3] + [CH2]C=CCF | 75.2